## Bonds broken and formed, calculated (isolated molecules, 298.15 K, bond dissociation enthalpies in kcal/mol, machine-learned potential, ±0.5 kcal/mol)

COC(=O)CCP(C)(C)=O + CCl -> CP(C)(C)=O + COC(=O)CCCl: ΔH -1.8 kcal/mol
  broken: P-C in COC(=O)CCP(C)(C)=O 85.5, C-Cl in CCl 83.6
  formed: P-C in CP(C)(C)=O 86.6, C-Cl in COC(=O)CCCl 84.3

CSc1nc(NC(C)=O)c[nH]1 + O -> CO + CSc1nc(NC=O)c[nH]1: ΔH 20.9 kcal/mol
  broken: C-C in CSc1nc(NC(C)=O)c[nH]1 89.3, O-H in O 118.6
  formed: C-O in CO 91.8, C-H in CSc1nc(NC=O)c[nH]1 95.2